## Electron affinities of radicals (calculated, gas phase, 298.15 K, ±0.5 kcal/mol)

radical: anion | electron affinity (kcal/mol)
CS[C](N)C(=O)NCC#N: CS[C-](N)C(=O)NCC#N | 39.1
CSC(N)C(=O)N[CH]C#N: CSC(N)C(=O)N[CH-]C#N | 39.3
CS(=O)(=O)[C](Br)CO: CS(=O)(=O)[C-](Br)CO | 60.8
[CH2]S(=O)(=O)C(Br)CO: [CH2-]S(=O)(=O)C(Br)CO | 67.5
CS(=O)(=O)C(Br)C[O]: CS(=O)(=O)C(Br)C[O-] | 70.4
FC(F)(F)C1=N[N]C(Cc2ccccc2)=C1: FC(F)(F)c1cc(Cc2ccccc2)[n-]n1 | 84.2
CSC(N)C(=O)[N]CC#N: CSC(N)C(=O)[N-]CC#N | 84.4
NCCCCCOS([O])(=O)=O: NCCCCCOS(=O)(=O)[O-] | 111.8